## Calculated bonds broken and formed (gas phase, 298.15 K, bond dissociation enthalpies in kJ/mol, ±1.9 kJ/mol)

O=CCOCO + OO → O + O=C(O)COCO: ΔH -366 kJ/mol
  broken: H-C in O=CCOCO 374, O-O in OO 210
  formed: H-O in O 496, C-O in O=C(O)COCO 454